## Enthalpies of isomers, computed (gas phase, 298.15 K, ±1.1 kJ/mol)

### C16H22N2OS

isomer: enthalpy above the lowest of these (kJ/mol)
CN(C)c1ccccc1C(=O)N[C@@H]1CC[C@@H]2CCS[C@@H]21: 0
CN(C)c1ccccc1C(=O)N[C@@H]1CC[C@H]2CCS[C@H]21: 9
CN(C)c1ccccc1C(=O)N[C@@H]1CC[C@H]2CCS[C@@H]21: 32
CN(C)c1ccccc1C(=O)N[C@@H]1CC[C@@H]2CCS[C@H]21: 36

### C9H14O2

C=CC(C=C)OC/C=C/OC: 0
C=CC(C=C)OC/C=C\OC: 8